Reaction enthalpies from bond strengths (computed, isolated molecules, 298.15 K, bond dissociation enthalpies in kcal/mol, from a machine-learned potential, ±0.4 kcal/mol):

aminomethyloxirane, NCC1CO1 + water, O → NCO + ethylene oxide, C1CO1; broken C-C in aminomethyloxirane, NCC1CO1 89.5, O-H in water, O 118.6; formed C-O in NCO 92.4, C-H in ethylene oxide, C1CO1 103.9; ΔH 208.1 - 196.3 = 11.8 kcal/mol